**Bonds broken and formed (computed, gas phase, 298.15 K, bond dissociation enthalpies in kJ/mol, machine-learned potential, ±2 kJ/mol)**

NN1CCN(C=O)CC1 + F → O=CF + NN1CCNCC1; broken C-N in NN1CCN(C=O)CC1 397, F-H in F 570; formed C-F in O=CF 504, N-H in NN1CCNCC1 400; ΔH 967 - 904 = 63 kJ/mol